Heats of reaction (computed, gas phase, 298.15 K, ±0.019 eV)

| reaction | heat of reaction (eV) | ΔG (eV) |
| --- | --- | --- |
| OB(O)C1CS1 + ClCl -> OB(O)C1(Cl)CS1 + Cl | -1.181 | -1.161 |
| OB(O)C1CS1 + OO -> O=S1CC1B(O)O + O | -2.364 | -2.290 |
| OB(O)C1CS1 + ClCl -> OB(O)C1SC1Cl + Cl | -1.161 | -1.141 |
| OC1CS1 + ClCl -> OC1SC1Cl + Cl | -1.217 | -1.191 |
| OC1CS1 + ClCl -> OC1(Cl)CS1 + Cl | -1.221 | -1.192 |
| OC1CS1 -> C1=CS1 + O | 1.850 | 1.363 |
| OC1CS1 -> O=C1CS1 + [H][H] | 0.853 | 0.479 |